## Calculated electron affinities of radicals (gas phase, 298.15 K, machine-learned potential, ±2 kJ/mol)

{"radical": "C=CC1=C[C]1C=O", "anion": "C=CC1=C[C-]1C=O", "electron_affinity_kj_per_mol": 99}
{"radical": "[NH]Cc1nc(F)co1", "anion": "[NH-]Cc1nc(F)co1", "electron_affinity_kj_per_mol": 125}
{"radical": "C=CCC(=O)C[C](O)C(C)=O", "anion": "C=CCC(=O)C[C-](O)C(C)=O", "electron_affinity_kj_per_mol": 172}
{"radical": "C=C(C)[C](C)C=O", "anion": "C=C(C)[C-](C)C=O", "electron_affinity_kj_per_mol": 179}
{"radical": "COc1ccc(C2[CH]C(=O)OC2)cc1", "anion": "COc1ccc(C2[CH-]C(=O)OC2)cc1", "electron_affinity_kj_per_mol": 191}
{"radical": "C=CC1C[CH]C(=O)C(C(F)(F)F)C1", "anion": "C=CC1C[CH-]C(=O)C(C(F)(F)F)C1", "electron_affinity_kj_per_mol": 199}
{"radical": "COCC(C)C[S]", "anion": "COCC(C)C[S-]", "electron_affinity_kj_per_mol": 201}
{"radical": "[CH2]C(=O)Nc1cccc(C(=O)OCCl)c1", "anion": "[CH2-]C(=O)Nc1cccc(C(=O)OCCl)c1", "electron_affinity_kj_per_mol": 214}
{"radical": "C=CCC(=O)[CH]C(O)C(C)=O", "anion": "C=CCC(=O)[CH-]C(O)C(C)=O", "electron_affinity_kj_per_mol": 239}
{"radical": "C=CC1CCC(=O)[C](C(F)(F)F)C1", "anion": "C=CC1CCC(=O)[C-](C(F)(F)F)C1", "electron_affinity_kj_per_mol": 243}
{"radical": "C=C[CH]C(=O)CC(O)C(C)=O", "anion": "C=C[CH-]C(=O)CC(O)C(C)=O", "electron_affinity_kj_per_mol": 246}
{"radical": "[CH2]C(=O)C(O)CC(=O)CC=C", "anion": "C=CCC(=O)CC(O)C([CH2-])=O", "electron_affinity_kj_per_mol": 249}
{"radical": "C=CCC(=O)CC([O])C(C)=O", "anion": "C=CCC(=O)CC([O-])C(C)=O", "electron_affinity_kj_per_mol": 253}
{"radical": "CC(=O)[N]c1cccc(C(=O)OCCl)c1", "anion": "CC(=O)[N-]c1cccc(C(=O)OCCl)c1", "electron_affinity_kj_per_mol": 293}